Computed bond lengths and angles of C/C(Cl)=C/c1ccc(F)cc1 (isolated molecules, atoms numbered as in the SMILES, hydrogens last)

bond: length (Å)
- C1-C2: 1.493
- C2-Cl3: 1.739
- C2=C4: 1.338
- C4-C5: 1.468
- C5:C6: 1.399
- C6:C7: 1.389
- C7:C8: 1.382
- C8-F9: 1.343
- C8:C10: 1.382
- C10:C11: 1.388
- C11:C5: 1.400
- C1-H12: 1.089
- C1-H13: 1.090
- C1-H14: 1.088
- C4-H15: 1.085
- C6-H16: 1.078
- C7-H17: 1.080
- C10-H18: 1.080
- C11-H19: 1.082

angle: value (degrees)
- C1-C2-Cl3: 112.9
- C1-C2-C4: 124.4
- Cl3-C2-C4: 122.7
- C2-C4-C5: 130.8
- C4-C5-C6: 123.9
- C4-C5-C11: 117.8
- C6-C5-C11: 118.2
- C5-C6-C7: 120.9
- C6-C7-C8: 118.9
- C7-C8-F9: 118.9
- C7-C8-C10: 122.1
- F9-C8-C10: 118.9
- C8-C10-C11: 118.3
- C10-C11-C5: 121.5